Calculated positions (Å), relaxed molecules. Atoms in no particular order

19
C5H11NOS
N 0.933 -0.493 -0.029
H 2.447 -1.594 0.871
C 1.879 -0.688 1.062
H 2.583 0.145 1.106
H -0.740 2.085 1.095
H 0.979 -0.657 -2.087
H -1.091 -1.511 -1.694
H 0.596 1.304 1.942
H 1.399 -0.783 2.038
C -0.305 1.123 1.364
C -0.913 -0.516 -2.113
S -1.566 0.334 2.412
O 0.333 -0.467 -2.778
H -0.852 1.518 -1.425
H -1.677 -0.327 -2.865
C -1.018 0.519 -1.008
H -2.028 0.516 -0.586
H -0.921 -0.826 2.577
C -0.040 0.318 0.118

Bonds of each atom but hydrogen, with their lengths:
N1: C3 1.457, C19 1.275
C3: N1 1.457, H2 1.086, H4 1.092, H9 1.092
C10: H5 1.090, H8 1.086, S12 1.820, C19 1.507
C11: H7 1.094, O13 1.413, H15 1.089, C16 1.518
S12: C10 1.820, H18 1.337
O13: H6 0.965, C11 1.413
C16: C11 1.518, H14 1.095, H17 1.095, C19 1.505
C19: N1 1.275, C10 1.507, C16 1.505

Double bond: N1=C19

SMILES: C/N=C(\CS)CCO

Atoms in the order of the SMILES: C3, N1, C19, C10, S12, C16, C11, O13


17
C5H8O3S
C 0.393 0.609 1.074
O 1.026 2.528 -1.214
C -0.685 1.058 0.151
O -1.780 0.177 0.098
O -1.268 -1.174 -0.079
C 0.341 -0.611 1.604
H -1.119 1.998 0.501
H -0.317 -2.553 0.974
C -0.729 -1.564 1.173
H 1.178 1.315 1.297
H 1.253 0.245 -2.936
S -0.053 1.554 -1.522
H -1.526 -1.658 1.916
C 0.748 0.025 -1.998
H 1.470 -0.259 -1.235
H -0.006 -0.745 -2.134
H 1.071 -0.945 2.329

Bonds of each atom but hydrogen, with their lengths:
C1: C3 1.488, C6 1.331, H10 1.079
O2: S12 1.486
C3: C1 1.488, O4 1.406, H7 1.093, S12 1.856
O4: C3 1.406, O5 1.456
O5: O4 1.456, C9 1.418
C6: C1 1.331, C9 1.496, H17 1.082
C9: O5 1.418, C6 1.496, H8 1.090, H13 1.094
S12: O2 1.486, C3 1.856, C14 1.791
C14: H11 1.088, S12 1.791, H15 1.088, H16 1.086

Double bonds: C1=C6, O2=S12

SMILES: C[S@](=O)[C@@H]1C=CCOO1

Atoms in the order of the SMILES: C14, S12, O2, C3, C1, C6, C9, O5, O4


22
C6H10O5S
C -1.331 -0.650 1.754
C 2.415 -0.229 0.705
H -2.702 -2.258 1.831
C 0.634 1.434 -2.091
S 1.128 -1.148 -0.140
O -0.355 -0.440 2.427
C -0.483 0.615 -1.510
H 2.075 -0.033 1.720
H 1.291 2.052 -3.718
H -0.667 -0.242 -2.154
H 2.613 0.688 0.156
O 1.537 -1.273 -1.564
H -2.623 -1.281 3.311
C -2.618 -1.248 2.228
H -3.461 -0.672 1.856
O -1.376 -0.374 0.431
O 1.477 2.009 -1.451
H -1.383 1.234 -1.499
O 0.551 1.506 -3.426
C -0.176 0.183 -0.099
H 0.169 1.003 0.526
H 3.290 -0.876 0.710

Bonds of each atom but hydrogen, with their lengths:
C1: O6 1.204, C14 1.496, O16 1.352
C2: S5 1.793, H8 1.088, H11 1.087, H22 1.088
C4: C7 1.502, O17 1.205, O19 1.340
S5: C2 1.793, O12 1.487, C20 1.864
O6: C1 1.204
C7: C4 1.502, H10 1.088, H18 1.092, C20 1.507
O12: S5 1.487
C14: C1 1.496, H3 1.088, H13 1.084, H15 1.087
O16: C1 1.352, C20 1.425
O17: C4 1.205
O19: C4 1.340, H9 0.965
C20: S5 1.864, C7 1.507, O16 1.425, H21 1.087

Double bonds: C1=O6, C4=O17, S5=O12

SMILES: CC(=O)O[C@H](CC(=O)O)[S@](C)=O

Atoms in the order of the SMILES: C14, C1, O6, O16, C20, C7, C4, O17, O19, S5, C2, O12